# Reaction thermochemistry, computed (gas phase, 298.15 K, from a machine-learned potential, ±2 kJ/mol)

{"reaction": "OC1CCCSCC1 = O=C1CCCSCC1 + [H][H]", "delta_h_kj_per_mol": 50}
{"reaction": "OC1CCCSCC1 = C1=CCCSCC1 + O", "delta_h_kj_per_mol": 40}
{"reaction": "OC1CCCSCC1 + OO = O=S1CCCC(O)CC1 + O", "delta_h_kj_per_mol": -230}
{"reaction": "OC1CCCSCC1 + ClCl = OC1CCSCC(Cl)C1 + Cl", "delta_h_kj_per_mol": -134}